Conformers (computed, gas phase, atoms numbered as in the SMILES, hydrogens last, ±0.4 kJ/mol):

COC(=O)[C@H](S[C@@H]1COC[C@H](B(O)O)C1)c1ccnnc1:

conformer: shape | energy above the lowest (kJ/mol)
1: C1-O2-C3-O4 1°; O2-C3-C5-S6 -145°; C3-C5-S6-C7 175°; C5-S6-C7-C8 -73°; C10-C11-B12-O13 -163°; S6 on C7 equatorial; B12 on C11 equatorial | 0.0
2: C1-O2-C3-O4 -1°; O2-C3-C5-S6 65°; C3-C5-S6-C7 57°; C5-S6-C7-C8 48°; C10-C11-B12-O13 -135°; S6 on C7 equatorial; B12 on C11 equatorial | 7.7
3: C1-O2-C3-O4 0°; O2-C3-C5-S6 50°; C3-C5-S6-C7 174°; C5-S6-C7-C8 -61°; C10-C11-B12-O13 -144° | 18.2
4: C1-O2-C3-O4 0°; O2-C3-C5-S6 -124°; C3-C5-S6-C7 176°; C5-S6-C7-C8 -63°; C10-C11-B12-O13 37° | 24.5

COC(=O)[C@H](S[C@@H]1COC[C@@H](B(O)O)C1)c1ccnnc1:

1: C1-O2-C3-O4 0°; O2-C3-C5-S6 -103°; C3-C5-S6-C7 57°; C5-S6-C7-C8 -96°; C10-C11-B12-O13 27°; S6 on C7 equatorial; B12 on C11 axial; hydrogen bond O13-H···O9 1.98 Å | 0.0
2: C1-O2-C3-O4 0°; O2-C3-C5-S6 80°; C3-C5-S6-C7 60°; C5-S6-C7-C8 -96°; C10-C11-B12-O13 -155°; S6 on C7 equatorial; B12 on C11 axial; hydrogen bond O14-H···O9 2.00 Å | 4.4
3: C1-O2-C3-O4 0°; O2-C3-C5-S6 -120°; C3-C5-S6-C7 176°; C5-S6-C7-C8 -99°; C10-C11-B12-O13 142°; S6 on C7 equatorial; B12 on C11 axial | 8.8
4: C1-O2-C3-O4 -1°; O2-C3-C5-S6 -102°; C3-C5-S6-C7 56°; C5-S6-C7-C8 -96°; C10-C11-B12-O13 27°; S6 on C7 equatorial; B12 on C11 axial; hydrogen bond O13-H···O9 1.97 Å | 14.5
5: C1-O2-C3-O4 0°; O2-C3-C5-S6 -128°; C3-C5-S6-C7 -175°; C5-S6-C7-C8 -86°; C10-C11-B12-O13 132°; S6 on C7 equatorial; B12 on C11 axial | 19.8

CC(=O)OCCc1cccc(C(=O)O)c1:

1: C1-C2-O4-C5 -173°; C2-O4-C5-C6 103°; O4-C5-C6-C7 -61°; C5-C6-C7-C8 -92°; C10-C11-C12-O13 171° | 0.0
2: C1-C2-O4-C5 179°; C2-O4-C5-C6 -81°; O4-C5-C6-C7 -179°; C5-C6-C7-C8 -85°; C10-C11-C12-O13 179° | 1.1
3: C1-C2-O4-C5 -179°; C2-O4-C5-C6 81°; O4-C5-C6-C7 179°; C5-C6-C7-C8 85°; C10-C11-C12-O13 1° | 1.5
4: C1-C2-O4-C5 178°; C2-O4-C5-C6 -78°; O4-C5-C6-C7 -55°; C5-C6-C7-C8 96°; C10-C11-C12-O13 179° | 2.3
5: C1-C2-O4-C5 -180°; C2-O4-C5-C6 81°; O4-C5-C6-C7 178°; C5-C6-C7-C8 -93°; C10-C11-C12-O13 0° | 2.3

C=C[C@H](CC(C)=O)S/C=C\Oc1ccccc1:

1: C1-C2-C3-C4 9°; C2-C3-C4-C5 173°; C3-C4-C5-C6 121°; C2-C3-S8-C9 64°; C3-S8-C9-C10 137° | 0.0
2: C1-C2-C3-C4 9°; C2-C3-C4-C5 173°; C3-C4-C5-C6 123°; C2-C3-S8-C9 63°; C3-S8-C9-C10 133° | 0.1
3: C1-C2-C3-C4 -127°; C2-C3-C4-C5 175°; C3-C4-C5-C6 -43°; C2-C3-S8-C9 -67°; C3-S8-C9-C10 -50° | 1.3
4: C1-C2-C3-C4 5°; C2-C3-C4-C5 176°; C3-C4-C5-C6 127°; C2-C3-S8-C9 -140°; C3-S8-C9-C10 -134° | 3.9

CC(=O)O[C@H](C[C@H]1CC[C@@]2([Si](C)(C)C)C[C@H]3OC[C@]32N1)C(C)(F)F:

1: C1-C2-O4-C5 -180°; C2-O4-C5-C6 -107°; O4-C5-C6-C7 69°; C5-C6-C7-C8 71°; C9-C10-Si11-C12 71° | 0.0
2: C1-C2-O4-C5 -180°; C2-O4-C5-C6 -78°; O4-C5-C6-C7 149°; C5-C6-C7-C8 178°; C9-C10-Si11-C12 -170°; hydrogen bond N20-H···O3 2.23 Å | 1.9
3: C1-C2-O4-C5 -178°; C2-O4-C5-C6 -79°; O4-C5-C6-C7 146°; C5-C6-C7-C8 180°; C9-C10-Si11-C12 -47°; hydrogen bond N20-H···O3 2.15 Å | 6.2
4: C1-C2-O4-C5 175°; C2-O4-C5-C6 -117°; O4-C5-C6-C7 96°; C5-C6-C7-C8 175°; C9-C10-Si11-C12 -47°; C6 on C7 axial; Si11 on C10 axial; C15 on C10 equatorial; C18 on C19 axial; C16 on C19 equatorial; hydrogen bond N20-H···O3 2.28 Å | 11.8
5: C1-C2-O4-C5 -179°; C2-O4-C5-C6 -84°; O4-C5-C6-C7 -69°; C5-C6-C7-C8 66°; C9-C10-Si11-C12 -48° | 13.5

CC(=O)O[C@H](C[C@H]1CC[C@@]2([Si](C)(C)C)C[C@@H]3OC[C@@]32N1)C(C)(F)F:

1: C1-C2-O4-C5 177°; C2-O4-C5-C6 -133°; O4-C5-C6-C7 87°; C5-C6-C7-C8 -61°; C9-C10-Si11-C12 158° | 0.0
2: C1-C2-O4-C5 171°; C2-O4-C5-C6 -102°; O4-C5-C6-C7 71°; C5-C6-C7-C8 164°; C9-C10-Si11-C12 -82° | 2.5
3: C1-C2-O4-C5 -178°; C2-O4-C5-C6 -113°; O4-C5-C6-C7 71°; C5-C6-C7-C8 62°; C9-C10-Si11-C12 -82° | 3.4
4: C1-C2-O4-C5 -175°; C2-O4-C5-C6 -115°; O4-C5-C6-C7 63°; C5-C6-C7-C8 67°; C9-C10-Si11-C12 39° | 7.8